Tautomers (computed, gas phase, 298.15 K, machine-learned potential, ±0.02 eV):

tautomer A: tautomer B, ΔH (A to B) (eV), ΔG (A to B) (eV)
- O=[N+]([O-])CCC(CCl)C1CC1: [O-][N+](O)=CCC(CCl)C1CC1, 0.489, 0.474